## Enthalpies of isomers of C9H9NO2 (calculated, isolated molecules, 298.15 K, machine-learned potential, ±0.2 kcal/mol)

isomer,ΔH relative to the lowest isomer listed (kcal/mol)
C/C(=C\C(=O)O)c1ccncc1,0.0
C/C(=C/C(=O)O)c1ccncc1,2.0